## Heats of reaction (computed, isolated molecules, 298.15 K, from a machine-learned potential, ±0.6 kcal/mol)

reaction,heat of reaction (kcal/mol),ΔG (kcal/mol)
C=CCOCC(F)(F)F + [H][H] (hydrogen) → CCCOCC(F)(F)F,-31.4,-23.1
C=CCOCC(F)(F)F + ClCl (chlorine) → C=CC(Cl)OCC(F)(F)F + Cl (hydrogen chloride),-32.3,-31.7
CC(=O)C1CCN(O)C1 + NO (hydroxylamine) → CC(=NO)C1CCN(O)C1 + O (water),-10.5,-8.7
CC(=O)C1CCN(O)C1 + CN (methylamine) → CN=C(C)C1CCN(O)C1 + O (water),0.1,1.2